**Electron affinities of radicals (computed, gas phase, 298.15 K, ±0.5 kcal/mol)**

{"radical": "N#C[CH]c1ncns1", "anion": "N#C[CH-]c1ncns1", "electron_affinity_kcal_per_mol": 66.3}